Computed enthalpies of isomers of C5H6ClNO (gas phase, 298.15 K, ±0.18 kcal/mol):

isomer,enthalpy above the lowest of these (kcal/mol)
C=C/C=C(\Cl)C(N)=O,0.0
C=C/C=C(/Cl)C(N)=O,2.4